Enthalpies of isomers (computed, gas phase, 298.15 K)

C12H15NO4 (±0.3 kcal/mol)

| isomer | relative enthalpy (kcal/mol) |
| --- | --- |
| Cc1cc(C(=O)O)c(O)c([C@H](C)C/C=N\O)c1 | 0.4 |
| Cc1cc(C(=O)O)c(O)c([C@H](C)C/C=N/O)c1 | 0.0 |

C22H23NO (±1 kcal/mol)

| isomer | relative enthalpy (kcal/mol) |
| --- | --- |
| CN(C)c1ccc(OCc2ccc3cc4c(cc3c2)CCC4)cc1 | 7.9 |
| c1ccc(OC[C@H]2CC[C@H](Cc3ccnc4ccccc34)C2)cc1 | 0.0 |

C16H22N2O5S (±0.3 kcal/mol)

| isomer | relative enthalpy (kcal/mol) |
| --- | --- |
| COC(=O)[C@H]1CC[C@]2(O)C[C@H](OC)C[C@H]2[C@H]1CC(=O)c1cnns1 | 1.8 |
| COC(=O)[C@H]1CC[C@]2(O)C[C@H](OC)C[C@H]2[C@@H]1CC(=O)c1cnns1 | 1.1 |
| COC(=O)[C@H]1CC[C@]2(O)C[C@@H](OC)C[C@H]2[C@H]1CC(=O)c1cnns1 | 0.6 |
| COC(=O)[C@H]1CC[C@]2(O)C[C@@H](OC)C[C@@H]2[C@@H]1CC(=O)c1cnns1 | 0.0 |

C16H18N6O2 (±0.3 kcal/mol)

| isomer | relative enthalpy (kcal/mol) |
| --- | --- |
| CNc1c(C)nnc(C#N)c1/C=C(/O)c1nccn1/C=C\CCO | 2.1 |
| CNc1c(C)nnc(C#N)c1/C=C(\O)c1nccn1/C=C\CCO | 1.6 |
| CNc1c(C)nnc(C#N)c1/C=C(/O)c1nccn1/C=C/CCO | 0.8 |
| CNc1c(C)nnc(C#N)c1/C=C(\O)c1nccn1/C=C/CCO | 0.0 |

C5H5ClF3NO (±0.2 kcal/mol)

| isomer | relative enthalpy (kcal/mol) |
| --- | --- |
| FC(F)(F)O/C=C\C=N/CCl | 3.3 |
| FC(F)(F)O/C=C/C=N\CCl | 2.6 |
| FC(F)(F)O/C=C\C=N\CCl | 0.2 |
| FC(F)(F)O/C=C/C=N/CCl | 0.0 |

C11H20N4O2S (±0.3 kcal/mol)

| isomer | relative enthalpy (kcal/mol) |
| --- | --- |
| CCO[C@]12NCN[C@]13[C@@H](CC[C@H]3S)[C@H](C(N)=O)N2 | 18.6 |
| CCO[C@]12NCN[C@]13[C@@H](S)CC[C@H]3[C@H](C(N)=O)N2 | 7.0 |
| CCO[C@]12NCN[C@]13[C@@H](S)CC[C@@H]3[C@H](C(N)=O)N2 | 0.0 |

C8H9N3O2S (±0.6 kcal/mol)

| isomer | relative enthalpy (kcal/mol) |
| --- | --- |
| CS[C@H](NO)c1cnnc2ccoc12 | 51.6 |
| C=Cc1nnc2c(n1)C[C@H]2S(C)(=O)=O | 48.8 |
| CNc1oncc1Oc1[nH]ccc1S | 39.9 |
| CC(=O)N[C@H](N)c1sccc1OC#N | 0.0 |

C9H16O2S (±0.2 kcal/mol)

| isomer | relative enthalpy (kcal/mol) |
| --- | --- |
| C=C[C@H](CCO)OC/C=C/SC | 1.0 |
| C=C[C@H](CCO)OC/C=C\SC | 0.0 |